Electron affinities of radicals, computed (isolated molecules, 298.15 K, ±1.9 kJ/mol)

{"radical": "CC(=CC[NH])N(C)C", "anion": "CC(=CC[NH-])N(C)C", "electron_affinity_kj_per_mol": 75.6}
{"radical": "[CH2]C(=O)NC(=C)C=CC1CC1", "anion": "C=C(C=CC1CC1)NC([CH2-])=O", "electron_affinity_kj_per_mol": 167.6}
{"radical": "CNC(=O)OCC[O]", "anion": "CNC(=O)OCC[O-]", "electron_affinity_kj_per_mol": 198.3}
{"radical": "C=C(C=CC1CC1)[N]C(C)=O", "anion": "C=C(C=CC1CC1)[N-]C(C)=O", "electron_affinity_kj_per_mol": 244.3}
{"radical": "NC(=O)[C]1CNC1=O", "anion": "NC(=O)[C-]1CNC1=O", "electron_affinity_kj_per_mol": 249.4}
{"radical": "C[N]C(=O)OCCO", "anion": "C[N-]C(=O)OCCO", "electron_affinity_kj_per_mol": 292.3}
{"radical": "[NH]C(=O)C1CNC1=O", "anion": "[NH-]C(=O)C1CNC1=O", "electron_affinity_kj_per_mol": 306.4}
{"radical": "NC(=O)C1C[N]C1=O", "anion": "NC(=O)C1C[N-]C1=O", "electron_affinity_kj_per_mol": 314.0}